Computed bond dissociation enthalpy by substituent (gas phase, 298.15 K, from a machine-learned potential, ±0.03 eV):

{"substituent": "phenyl", "molecule": "CC(=O)CC(C)c1ccccc1", "product": "[CH2]C(C)=O + C[CH]c1ccccc1", "bond_dissociation_enthalpy_ev": 3.090}
{"substituent": "ethynyl", "molecule": "C#CC(C)CC(C)=O", "product": "C#C[CH]C + [CH2]C(C)=O", "bond_dissociation_enthalpy_ev": 3.135}
{"substituent": "dimethylamino", "molecule": "CC(=O)CC(C)N(C)C", "product": "[CH2]C(C)=O + C[CH]N(C)C", "bond_dissociation_enthalpy_ev": 3.282}
{"substituent": "acetyl", "molecule": "CC(=O)CC(C)C(C)=O", "product": "[CH2]C(C)=O + C[CH]C(C)=O", "bond_dissociation_enthalpy_ev": 3.321}
{"substituent": "methylthio", "molecule": "CSC(C)CC(C)=O", "product": "C[CH]SC + [CH2]C(C)=O", "bond_dissociation_enthalpy_ev": 3.330}
{"substituent": "methoxycarbonyl", "molecule": "COC(=O)C(C)CC(C)=O", "product": "C[CH]C(=O)OC + [CH2]C(C)=O", "bond_dissociation_enthalpy_ev": 3.387}
{"substituent": "mercapto", "molecule": "CC(=O)CC(C)S", "product": "[CH2]C(C)=O + C[CH]S", "bond_dissociation_enthalpy_ev": 3.416}
{"substituent": "ethyl", "molecule": "CCC(C)CC(C)=O", "product": "C[CH]CC + [CH2]C(C)=O", "bond_dissociation_enthalpy_ev": 3.565}
{"substituent": "hydroxy", "molecule": "CC(=O)CC(C)O", "product": "[CH2]C(C)=O + C[CH]O", "bond_dissociation_enthalpy_ev": 3.617}
{"substituent": "hydroxymethyl", "molecule": "CC(=O)CC(C)CO", "product": "[CH2]C(C)=O + C[CH]CO", "bond_dissociation_enthalpy_ev": 3.667}
{"substituent": "trifluoromethyl", "molecule": "CC(=O)CC(C)C(F)(F)F", "product": "[CH2]C(C)=O + C[CH]C(F)(F)F", "bond_dissociation_enthalpy_ev": 3.696}
{"substituent": "dimethoxyphosphoryloxy", "molecule": "COP(=O)(OC)OC(C)CC(C)=O", "product": "C[CH]OP(=O)(OC)OC + [CH2]C(C)=O", "bond_dissociation_enthalpy_ev": 3.727}

{"substituent": "dimethylamino", "molecule": "C=CC(OC(=O)CN(C)C)Oc1ccccc1", "product": "C=CC(OC(=O)[CH]N(C)C)Oc1ccccc1 + [H]", "bond_dissociation_enthalpy_ev": 3.474}
{"substituent": "carbamoyl", "molecule": "C=CC(OC(=O)CC(N)=O)Oc1ccccc1", "product": "C=CC(OC(=O)[CH]C(N)=O)Oc1ccccc1 + [H]", "bond_dissociation_enthalpy_ev": 4.032}
{"substituent": "dihydroxyboryl", "molecule": "C=CC(OC(=O)CB(O)O)Oc1ccccc1", "product": "C=CC(OC(=O)[CH]B(O)O)Oc1ccccc1 + [H]", "bond_dissociation_enthalpy_ev": 4.100}
{"substituent": "aminomethyl", "molecule": "C=CC(OC(=O)CCN)Oc1ccccc1", "product": "C=CC(OC(=O)[CH]CN)Oc1ccccc1 + [H]", "bond_dissociation_enthalpy_ev": 4.118}
{"substituent": "tert-butyl", "molecule": "C=CC(OC(=O)CC(C)(C)C)Oc1ccccc1", "product": "C=CC(OC(=O)[CH]C(C)(C)C)Oc1ccccc1 + [H]", "bond_dissociation_enthalpy_ev": 4.161}
{"substituent": "H", "molecule": "C=CC(OC(C)=O)Oc1ccccc1", "product": "[CH2]C(=O)OC(C=C)Oc1ccccc1 + [H]", "bond_dissociation_enthalpy_ev": 4.280}
{"substituent": "nitro", "molecule": "C=CC(OC(=O)C[N+](=O)[O-])Oc1ccccc1", "product": "C=CC(OC(=O)[CH][N+](=O)[O-])Oc1ccccc1 + [H]", "bond_dissociation_enthalpy_ev": 4.304}

{"substituent": "methoxy", "molecule": "COCNc1cccc(-c2ccccc2)c1", "product": "COCNc1cc[c]c(-c2ccccc2)c1 + [H]", "bond_dissociation_enthalpy_ev": 4.920}
{"substituent": "fluoro", "molecule": "FCNc1cccc(-c2ccccc2)c1", "product": "FCNc1cc[c]c(-c2ccccc2)c1 + [H]", "bond_dissociation_enthalpy_ev": 4.923}
{"substituent": "acetoxy", "molecule": "CC(=O)OCNc1cccc(-c2ccccc2)c1", "product": "CC(=O)OCNc1cc[c]c(-c2ccccc2)c1 + [H]", "bond_dissociation_enthalpy_ev": 4.923}
{"substituent": "vinyl", "molecule": "C=CCNc1cccc(-c2ccccc2)c1", "product": "C=CCNc1cc[c]c(-c2ccccc2)c1 + [H]", "bond_dissociation_enthalpy_ev": 4.924}
{"substituent": "ethynyl", "molecule": "C#CCNc1cccc(-c2ccccc2)c1", "product": "C#CCNc1cc[c]c(-c2ccccc2)c1 + [H]", "bond_dissociation_enthalpy_ev": 4.924}
{"substituent": "ethyl", "molecule": "CCCNc1cccc(-c2ccccc2)c1", "product": "CCCNc1cc[c]c(-c2ccccc2)c1 + [H]", "bond_dissociation_enthalpy_ev": 4.925}
{"substituent": "methyl", "molecule": "CCNc1cccc(-c2ccccc2)c1", "product": "CCNc1cc[c]c(-c2ccccc2)c1 + [H]", "bond_dissociation_enthalpy_ev": 4.925}
{"substituent": "H", "molecule": "CNc1cccc(-c2ccccc2)c1", "product": "CNc1cc[c]c(-c2ccccc2)c1 + [H]", "bond_dissociation_enthalpy_ev": 4.927}
{"substituent": "amino", "molecule": "NCNc1cccc(-c2ccccc2)c1", "product": "NCNc1cc[c]c(-c2ccccc2)c1 + [H]", "bond_dissociation_enthalpy_ev": 4.927}
{"substituent": "methylsulfonyl", "molecule": "CS(=O)(=O)CNc1cccc(-c2ccccc2)c1", "product": "CS(=O)(=O)CNc1cc[c]c(-c2ccccc2)c1 + [H]", "bond_dissociation_enthalpy_ev": 4.929}
{"substituent": "carboxy", "molecule": "O=C(O)CNc1cccc(-c2ccccc2)c1", "product": "O=C(O)CNc1cc[c]c(-c2ccccc2)c1 + [H]", "bond_dissociation_enthalpy_ev": 4.930}
{"substituent": "trifluoromethyl", "molecule": "FC(F)(F)CNc1cccc(-c2ccccc2)c1", "product": "FC(F)(F)CNc1cc[c]c(-c2ccccc2)c1 + [H]", "bond_dissociation_enthalpy_ev": 4.933}